Calculated bond dissociation enthalpy by substituent (gas phase, 298.15 K, from a machine-learned potential, ±0.5 kcal/mol):

substituent,molecule,product,bond dissociation enthalpy (kcal/mol)
dimethylphosphoryl,CP(C)(=O)c1cccc(CC2CC2)c1,CP(C)(=O)c1c[c]cc(CC2CC2)c1 + [H],112.5
dimethylamino,CN(C)c1cccc(CC2CC2)c1,CN(C)c1c[c]cc(CC2CC2)c1 + [H],111.9
H,c1ccc(CC2CC2)cc1,[c]1cccc(CC2CC2)c1 + [H],112.4
sulfooxy,O=S(=O)(O)Oc1cccc(CC2CC2)c1,O=S(=O)(O)Oc1c[c]cc(CC2CC2)c1 + [H],113.1
methylperoxy,COOc1cccc(CC2CC2)c1,COOc1c[c]cc(CC2CC2)c1 + [H],112.6
hydroperoxy,OOc1cccc(CC2CC2)c1,OOc1c[c]cc(CC2CC2)c1 + [H],112.5
methoxymethyl,COCc1cccc(CC2CC2)c1,COCc1c[c]cc(CC2CC2)c1 + [H],112.4

substituent,molecule,product,bond dissociation enthalpy (kcal/mol)
trifluoromethyl,CSCC(O)CC(F)(F)F,CSC[C](O)CC(F)(F)F + [H],92.5
phosphono,CSCC(O)CP(=O)(O)O,CSC[C](O)CP(=O)(O)O + [H],93.3
mercapto,CSCC(O)CS,CSC[C](O)CS + [H],92.2
benzyl,CSCC(O)CCc1ccccc1,CSC[C](O)CCc1ccccc1 + [H],92.3
methylthio,CSCC(O)CSC,CSC[C](O)CSC + [H],90.8
fluoro,CSCC(O)CF,CSC[C](O)CF + [H],93.7
acetamido,CSCC(O)CNC(C)=O,CSC[C](O)CNC(C)=O + [H],91.0
ethyl,CCCC(O)CSC,CCC[C](O)CSC + [H],92.7
acetoxy,CSCC(O)COC(C)=O,CSC[C](O)COC(C)=O + [H],89.7
aminomethyl,CSCC(O)CCN,CSC[C](O)CCN + [H],91.8
dimethoxyphosphoryl,COP(=O)(CC(O)CSC)OC,COP(=O)(C[C](O)CSC)OC + [H],91.9
chloro,CSCC(O)CCl,CSC[C](O)CCl + [H],90.5

substituent,molecule,product,bond dissociation enthalpy (kcal/mol)
H,PCCl,[PH2] + [CH2]Cl,67.9
methoxymethyl,COCPCCl,COC[PH] + [CH2]Cl,70.8
hydroxymethyl,OCPCCl,OC[PH] + [CH2]Cl,70.9
allyl,C=CCPCCl,C=CC[PH] + [CH2]Cl,71.1
dimethylamino,CN(C)PCCl,CN(C)[PH] + [CH2]Cl,64.5
propargyl,C#CCPCCl,C#CC[PH] + [CH2]Cl,71.1